## Computed bond strengths (gas phase, 298.15 K, some bonds left out, ±0.02 eV)

### NC(C(=O)O)c1ccc(Cl)cc1

bond	radicals formed	bond dissociation enthalpy (eV)
C-N	amino radical, [NH2] + O=C(O)[CH]c1ccc(Cl)cc1	3.007
C-C	N[CH]c1ccc(Cl)cc1 + O=[C]O	3.121
C-H	N[C](C(=O)O)c1ccc(Cl)cc1 + hydrogen atom, [H]	3.184
C-C	N[CH]C(=O)O + Clc1cc[c]cc1	3.563
C-Cl	NC(C(=O)O)c1cc[c]cc1 + chlorine atom, [Cl]	4.206
N-H	[NH]C(C(=O)O)c1ccc(Cl)cc1 + hydrogen atom, [H]	4.401
C-O	NC([C]=O)c1ccc(Cl)cc1 + hydroxyl radical, [OH]	4.733
C-H	NC(C(=O)O)c1[c]cc(Cl)cc1 + hydrogen atom, [H]	4.912
C-H	NC(C(=O)O)c1c[c]c(Cl)cc1 + hydrogen atom, [H]	4.966

### NC(C(=O)O)c1ccc(F)cc1

bond	radicals formed	bond dissociation enthalpy (eV)
C-N	amino radical, [NH2] + O=C(O)[CH]c1ccc(F)cc1	3.010
C-C	N[CH]c1ccc(F)cc1 + O=[C]O	3.162
C-H	N[C](C(=O)O)c1ccc(F)cc1 + hydrogen atom, [H]	3.196
C-C	N[CH]C(=O)O + Fc1cc[c]cc1	3.570
N-H	[NH]C(C(=O)O)c1ccc(F)cc1 + hydrogen atom, [H]	4.398
C-O	NC([C]=O)c1ccc(F)cc1 + hydroxyl radical, [OH]	4.727
O-H	NC(C([O])=O)c1ccc(F)cc1 + hydrogen atom, [H]	4.752
C-H	NC(C(=O)O)c1[c]cc(F)cc1 + hydrogen atom, [H]	4.895
C-H	NC(C(=O)O)c1c[c]c(F)cc1 + hydrogen atom, [H]	4.995
C-F	NC(C(=O)O)c1cc[c]cc1 + fluorine atom, [F]	5.488

### NC(C(=O)O)c1ccco1

bond	radicals formed	bond dissociation enthalpy (eV)
C-N	amino radical, [NH2] + O=C(O)[CH]c1ccco1	2.799
C-C	N[CH]c1ccco1 + O=[C]O	3.055
C-H	N[C](C(=O)O)c1ccco1 + hydrogen atom, [H]	3.194
C-C	N[CH]C(=O)O + [c]1ccco1	3.909
N-H	[NH]C(C(=O)O)c1ccco1 + hydrogen atom, [H]	4.421
C-O	NC([C]=O)c1ccco1 + hydroxyl radical, [OH]	4.746
O-H	NC(C([O])=O)c1ccco1 + hydrogen atom, [H]	4.751
C-H	NC(C(=O)O)c1cc[c]o1 + hydrogen atom, [H]	5.198
C-H	NC(C(=O)O)c1c[c]co1 + hydrogen atom, [H]	5.204
C-H	NC(C(=O)O)c1[c]cco1 + hydrogen atom, [H]	5.244